Distorted molecules: calculated positions (Å), displacements from the relaxed shape (Å), forces (eV/Å, ±0.009) and work on the way back, half of force times distance (eV); atoms in the order of the SMILES, hydrogens last

COC(=O)/C=C\[C@@H](O)c1ccccc1:

| atom | x (Å) | y (Å) | z (Å) | dx (Å) | dy (Å) | dz (Å) | Fx (eV/Å) | Fy (eV/Å) | Fz (eV/Å) | work (eV) |
| --- | --- | --- | --- | --- | --- | --- | --- | --- | --- | --- |
| C1 | 4.445 | 1.114 | -2.196 | 0.023 | -0.008 | -0.006 | -1.605 | 0.865 | 1.883 | 0.028 |
| O2 | 3.860 | 0.712 | -0.886 | -0.021 | -0.040 | 0.029 | 0.783 | 0.261 | -0.523 | 0.021 |
| C3 | 2.600 | 0.235 | -0.926 | -0.038 | -0.023 | 0.033 | 2.178 | 1.042 | -0.390 | 0.060 |
| O4 | 2.018 | 0.171 | -1.974 | 0.002 | 0.035 | 0.021 | -1.149 | -0.415 | -0.752 | 0.016 |
| C5 | 2.186 | -0.111 | 0.411 | 0.022 | -0.001 | 0.025 | -0.796 | -0.217 | -0.820 | 0.019 |
| C6 | 0.923 | -0.369 | 0.683 | 0.045 | -0.026 | 0.005 | -1.798 | 1.006 | -1.856 | 0.058 |
| C7 | -0.295 | -0.193 | -0.294 | -0.013 | 0.056 | 0.003 | 1.149 | -4.660 | 2.130 | 0.135 |
| O8 | -0.244 | -1.262 | -1.238 | 0.007 | 0.050 | -0.011 | 0.837 | -0.191 | -0.951 | -0.003 |
| C9 | -1.604 | -0.294 | 0.489 | -0.005 | -0.033 | 0.050 | 3.460 | 3.889 | -0.444 | 0.084 |
| C10 | -1.853 | 0.766 | 1.380 | 0.028 | 0.004 | 0.035 | -2.917 | -0.168 | 0.854 | 0.026 |
| C11 | -3.133 | 0.842 | 2.037 | -0.054 | 0.066 | -0.007 | 3.655 | -0.762 | -1.145 | 0.120 |
| C12 | -3.946 | -0.249 | 1.856 | 0.067 | -0.012 | 0.013 | -3.287 | 1.293 | 1.944 | 0.105 |
| C13 | -3.708 | -1.242 | 0.985 | 0.029 | 0.015 | 0.044 | 0.282 | -2.248 | -2.467 | 0.067 |
| C14 | -2.498 | -1.205 | 0.198 | 0.036 | 0.066 | -0.042 | -4.002 | -2.682 | 1.605 | 0.194 |
| H15 | 3.717 | 1.832 | -2.641 | -0.087 | -0.052 | 0.013 | 1.077 | -0.295 | 0.215 | 0.038 |
| H16 | 4.481 | 0.253 | -2.791 | 0.011 | -0.001 | 0.051 | 0.187 | -1.124 | -0.959 | 0.023 |
| H17 | 5.440 | 1.475 | -1.931 | 0.026 | -0.028 | 0.052 | -0.431 | 0.204 | -0.258 | 0.015 |
| H18 | 2.933 | -0.148 | 1.138 | 0.010 | 0.034 | -0.014 | 1.047 | -0.154 | 0.992 | 0.004 |
| H19 | 0.632 | -0.597 | 1.640 | -0.002 | 0.024 | -0.056 | -0.404 | -0.662 | 2.244 | 0.070 |
| H20 | -0.146 | 0.642 | -0.822 | 0.051 | -0.063 | 0.008 | 0.026 | 3.650 | -1.601 | 0.121 |
| H21 | 0.556 | -1.110 | -1.825 | 0.056 | 0.002 | -0.024 | -1.389 | 0.067 | 1.167 | 0.053 |
| H22 | -1.187 | 1.573 | 1.532 | -0.028 | 0.018 | 0.033 | 0.884 | 0.489 | -0.035 | 0.009 |
| H23 | -3.341 | 1.605 | 2.752 | -0.053 | 0.028 | 0.013 | -0.209 | 0.439 | 0.159 | -0.013 |
| H24 | -4.913 | -0.166 | 2.417 | 0.036 | 0.061 | 0.034 | 0.822 | -0.611 | -0.602 | 0.014 |
| H25 | -4.465 | -2.076 | 0.781 | -0.006 | -0.032 | 0.002 | 1.234 | 1.384 | 0.492 | 0.025 |
| H26 | -2.323 | -2.028 | -0.437 | -0.007 | 0.029 | 0.031 | 0.366 | -0.398 | -0.885 | 0.021 |

Sum of the work: 1.310 eV. Energy above the relaxed shape: 1.290 eV

COc1ccc(C[C@@H](Cl)N=O)cc1:

| atom | x (Å) | y (Å) | z (Å) | dx (Å) | dy (Å) | dz (Å) | Fx (eV/Å) | Fy (eV/Å) | Fz (eV/Å) | work (eV) |
| --- | --- | --- | --- | --- | --- | --- | --- | --- | --- | --- |
| C1 | -2.658 | 1.575 | 2.067 | 0.195 | -0.253 | -0.061 | -5.644 | 7.603 | 1.681 | 1.563 |
| O2 | -1.881 | 2.295 | 1.214 | 0.000 | 0.000 | 0.000 | 1.536 | -1.669 | -0.605 | 0.000 |
| C3 | -0.949 | 1.399 | 0.797 | 0.000 | 0.000 | 0.000 | 1.487 | 0.296 | -1.260 | 0.000 |
| C4 | -0.005 | 1.884 | -0.111 | 0.000 | 0.000 | 0.000 | 0.070 | -0.139 | -0.008 | 0.000 |
| C5 | 0.984 | 1.046 | -0.593 | 0.000 | 0.000 | 0.000 | 0.015 | 0.031 | -0.020 | 0.000 |
| C6 | 1.063 | -0.289 | -0.185 | 0.000 | 0.000 | 0.000 | -0.025 | -0.013 | 0.022 | 0.000 |
| C7 | 2.119 | -1.201 | -0.749 | 0.000 | 0.000 | 0.000 | 0.004 | -0.004 | 0.020 | 0.000 |
| C8 | 1.666 | -1.825 | -2.057 | 0.000 | 0.000 | 0.000 | -0.004 | 0.013 | -0.014 | 0.000 |
| Cl9 | 2.942 | -2.830 | -2.766 | 0.000 | 0.000 | 0.000 | 0.001 | 0.000 | -0.003 | 0.000 |
| N10 | 0.545 | -2.779 | -1.770 | 0.000 | 0.000 | 0.000 | -0.047 | 0.000 | -0.013 | 0.000 |
| O11 | -0.456 | -2.512 | -2.383 | 0.000 | 0.000 | 0.000 | 0.040 | -0.007 | 0.016 | 0.000 |
| C12 | 0.117 | -0.756 | 0.718 | 0.000 | 0.000 | 0.000 | 0.083 | 0.051 | -0.079 | 0.000 |
| C13 | -0.887 | 0.074 | 1.215 | 0.000 | 0.000 | 0.000 | 0.113 | -0.105 | -0.053 | 0.000 |
| H14 | -3.503 | 2.673 | 2.330 | 0.000 | 0.000 | 0.000 | 1.639 | -2.906 | -0.231 | 0.000 |
| H15 | -3.439 | 1.014 | 1.699 | 0.000 | 0.000 | 0.000 | -0.847 | -2.034 | -1.162 | 0.000 |
| H16 | -2.391 | 1.493 | 3.058 | 0.000 | 0.000 | 0.000 | 1.421 | -0.995 | 1.788 | 0.000 |
| H17 | -0.066 | 2.918 | -0.419 | 0.000 | 0.000 | 0.000 | 0.001 | 0.001 | 0.001 | 0.000 |
| H18 | 1.713 | 1.436 | -1.292 | 0.000 | 0.000 | 0.000 | 0.018 | -0.004 | -0.016 | 0.000 |
| H19 | 3.040 | -0.653 | -0.943 | 0.000 | 0.000 | 0.000 | 0.007 | 0.004 | -0.003 | 0.000 |
| H20 | 2.352 | -2.007 | -0.053 | 0.000 | 0.000 | 0.000 | 0.000 | 0.002 | -0.007 | 0.000 |
| H21 | 1.340 | -1.097 | -2.798 | 0.000 | 0.000 | 0.000 | 0.004 | -0.009 | 0.004 | 0.000 |
| H22 | 0.155 | -1.786 | 1.046 | 0.000 | 0.000 | 0.000 | -0.009 | -0.018 | 0.011 | 0.000 |
| H23 | -1.604 | -0.324 | 1.916 | 0.000 | 0.000 | 0.000 | 0.138 | -0.097 | -0.067 | 0.000 |

Sum of the work: 1.563 eV. Energy above the relaxed shape: 2.045 eV

C/C=C/[C@@H](O)[S@@](C)=O:

| atom | x (Å) | y (Å) | z (Å) | dx (Å) | dy (Å) | dz (Å) | Fx (eV/Å) | Fy (eV/Å) | Fz (eV/Å) | work (eV) |
| --- | --- | --- | --- | --- | --- | --- | --- | --- | --- | --- |
| C1 | 1.697 | 2.673 | -0.776 | -0.026 | -0.013 | 0.016 | 2.239 | 0.877 | -1.036 | 0.043 |
| C2 | 1.231 | 1.296 | -0.785 | 0.034 | 0.008 | -0.027 | -4.345 | 0.106 | 1.577 | 0.095 |
| C3 | -0.063 | 1.000 | -0.409 | -0.023 | 0.039 | -0.020 | 1.993 | -1.492 | -0.790 | 0.044 |
| C4 | -0.547 | -0.474 | -0.395 | -0.001 | -0.030 | -0.048 | 0.858 | 2.030 | 1.760 | 0.073 |
| O5 | 0.337 | -1.420 | -0.819 | -0.007 | -0.012 | -0.022 | 0.348 | -0.181 | 0.167 | 0.002 |
| S6 | -0.921 | -0.866 | 1.440 | -0.039 | 0.010 | 0.001 | 2.563 | -0.130 | 0.388 | 0.050 |
| C7 | -1.934 | -2.249 | 1.122 | 0.007 | 0.036 | 0.021 | -0.384 | -1.368 | -1.294 | 0.040 |
| O8 | 0.438 | -1.453 | 1.894 | 0.002 | -0.006 | 0.042 | -1.627 | 0.769 | -0.703 | 0.019 |
| H9 | 2.584 | 2.767 | -0.114 | -0.007 | -0.020 | 0.026 | -0.351 | 0.029 | -0.427 | 0.005 |
| H10 | 0.997 | 3.431 | -0.470 | 0.028 | 0.029 | 0.003 | -0.519 | -0.057 | 0.080 | 0.008 |
| H11 | 2.047 | 2.915 | -1.819 | 0.000 | -0.037 | -0.021 | -0.174 | 0.075 | 0.978 | 0.012 |
| H12 | 1.841 | 0.496 | -1.058 | -0.026 | 0.003 | 0.004 | 1.046 | -0.961 | -0.485 | 0.016 |
| H13 | -0.771 | 1.757 | -0.090 | -0.025 | 0.030 | -0.006 | 0.068 | -0.029 | -0.052 | 0.001 |
| H14 | -1.501 | -0.545 | -0.826 | -0.007 | 0.001 | 0.054 | -1.211 | -0.364 | -1.070 | 0.025 |
| H15 | 0.908 | -1.607 | -0.036 | 0.013 | 0.023 | -0.015 | -0.209 | 0.013 | -0.190 | 0.000 |
| H16 | -2.057 | -2.835 | 2.031 | 0.009 | -0.019 | -0.010 | -0.176 | 0.248 | 0.046 | 0.003 |
| H17 | -2.888 | -1.869 | 0.716 | 0.017 | 0.058 | -0.026 | 0.237 | -0.301 | 0.355 | 0.011 |
| H18 | -1.450 | -2.915 | 0.354 | 0.001 | 0.002 | -0.011 | -0.354 | 0.737 | 0.696 | 0.003 |

Sum of the work: 0.450 eV. Energy above the relaxed shape: 0.454 eV

O=[N+]([O-])c1ccc(CO/C=C/[SiH3])cc1:

| atom | x (Å) | y (Å) | z (Å) | dx (Å) | dy (Å) | dz (Å) | Fx (eV/Å) | Fy (eV/Å) | Fz (eV/Å) | work (eV) |
| --- | --- | --- | --- | --- | --- | --- | --- | --- | --- | --- |
| O1 | -0.705 | 0.162 | -4.866 | -0.057 | -0.048 | -0.037 | 0.479 | 0.784 | 3.299 | 0.093 |
| N2 | -0.046 | -0.556 | -3.998 | 0.125 | 0.081 | 0.091 | -4.295 | 1.391 | -4.986 | 0.439 |
| O3 | 0.594 | -1.388 | -4.539 | 0.029 | 0.156 | -0.088 | 3.644 | -3.179 | 1.008 | 0.239 |
| C4 | -0.438 | -0.615 | -2.617 | 0.068 | -0.054 | 0.046 | -2.583 | 4.144 | -1.382 | 0.231 |
| C5 | -1.426 | 0.387 | -2.277 | -0.087 | -0.070 | -0.051 | 1.664 | 1.412 | 1.683 | 0.165 |
| C6 | -1.664 | 0.598 | -0.889 | -0.018 | 0.077 | -0.014 | -1.114 | 0.734 | -2.551 | -0.056 |
| C7 | -1.162 | -0.249 | -0.009 | -0.026 | 0.171 | -0.027 | 1.520 | -4.747 | 3.845 | 0.478 |
| C8 | -1.555 | -0.248 | 1.609 | -0.028 | 0.107 | 0.137 | -2.987 | -7.238 | -6.999 | 0.825 |
| O9 | -0.685 | -0.971 | 2.235 | -0.105 | -0.019 | -0.104 | 6.540 | -0.462 | 3.827 | 0.538 |
| C10 | 0.603 | -0.300 | 2.456 | 0.036 | -0.038 | -0.103 | -1.930 | 0.709 | -1.112 | -0.009 |
| C11 | 1.013 | 0.859 | 1.841 | 0.060 | -0.043 | -0.182 | -0.613 | -2.637 | 2.912 | 0.227 |
| Si12 | 2.506 | 1.645 | 2.483 | -0.068 | -0.001 | -0.013 | 0.947 | -0.572 | 2.285 | 0.047 |
| C13 | -0.380 | -1.380 | -0.407 | -0.077 | 0.053 | 0.045 | 1.807 | -1.550 | -0.633 | 0.125 |
| C14 | 0.060 | -1.531 | -1.779 | 0.039 | -0.022 | 0.020 | -0.847 | -1.094 | 2.632 | -0.022 |
| H15 | -1.702 | 1.284 | -2.859 | 0.019 | 0.108 | 0.075 | 0.210 | -1.365 | -0.543 | 0.092 |
| H16 | -2.296 | 1.370 | -0.464 | -0.011 | 0.055 | 0.048 | -0.120 | 0.326 | -0.686 | 0.007 |
| H17 | -2.441 | -1.032 | 1.664 | 0.004 | -0.113 | 0.032 | 0.572 | 2.862 | -0.182 | 0.163 |
| H18 | -1.568 | 0.693 | 1.755 | 0.139 | 0.012 | -0.015 | -1.094 | 6.618 | 2.286 | 0.053 |
| H19 | 1.138 | -0.776 | 3.257 | -0.040 | 0.025 | -0.015 | 0.171 | -0.409 | -0.180 | 0.007 |
| H20 | 0.345 | 1.424 | 1.294 | 0.025 | 0.029 | 0.000 | -1.231 | 0.800 | -1.588 | 0.004 |
| H21 | 3.188 | 0.710 | 3.561 | -0.028 | -0.047 | 0.073 | -0.708 | 0.840 | -1.046 | 0.048 |
| H22 | 3.313 | 1.760 | 1.360 | -0.146 | -0.024 | 0.037 | 1.483 | 0.244 | -1.426 | 0.138 |
| H23 | 2.428 | 3.013 | 3.065 | 0.029 | 0.026 | -0.022 | -0.393 | -0.259 | -0.035 | 0.009 |
| H24 | 0.072 | -2.228 | 0.288 | -0.026 | -0.071 | 0.046 | -1.458 | 2.250 | -1.061 | 0.085 |
| H25 | 0.546 | -2.404 | -2.220 | -0.120 | -0.122 | -0.035 | 0.338 | 0.398 | 0.637 | 0.056 |

Sum of the work: 3.982 eV. Energy above the relaxed shape: 4.096 eV

CC#CC/C(=N/C)c1ccccc1:

| atom | x (Å) | y (Å) | z (Å) | dx (Å) | dy (Å) | dz (Å) | Fx (eV/Å) | Fy (eV/Å) | Fz (eV/Å) | work (eV) |
| --- | --- | --- | --- | --- | --- | --- | --- | --- | --- | --- |
| C1 | -1.034 | -0.654 | -3.912 | -0.036 | -0.010 | -0.009 | 1.784 | 0.388 | 1.089 | 0.039 |
| C2 | -0.685 | 0.306 | -2.824 | -0.002 | -0.010 | 0.025 | -1.520 | -3.665 | -4.269 | 0.034 |
| C3 | -0.439 | 1.102 | -2.012 | -0.016 | -0.006 | -0.036 | 1.607 | 4.122 | 4.439 | 0.105 |
| C4 | -0.074 | 2.054 | -0.894 | 0.013 | 0.031 | -0.008 | -2.234 | -5.014 | 0.847 | 0.096 |
| C5 | 0.669 | 1.309 | 0.243 | -0.020 | -0.017 | 0.027 | 0.223 | 1.404 | -1.442 | 0.034 |
| N6 | 1.806 | 1.800 | 0.533 | -0.016 | -0.012 | -0.001 | 0.113 | -0.370 | -0.144 | -0.001 |
| C7 | 2.581 | 1.189 | 1.586 | -0.012 | -0.032 | -0.028 | -0.281 | 2.098 | 1.828 | 0.057 |
| C8 | 0.020 | 0.142 | 0.829 | -0.016 | 0.015 | 0.012 | 0.933 | -1.314 | -0.284 | 0.019 |
| C9 | 0.617 | -1.149 | 0.705 | -0.011 | -0.018 | -0.002 | -1.847 | -0.588 | 1.143 | -0.014 |
| C10 | -0.029 | -2.292 | 1.259 | -0.031 | -0.040 | 0.019 | -0.431 | 3.770 | -0.378 | 0.072 |
| C11 | -1.289 | -2.120 | 1.926 | -0.070 | 0.005 | 0.033 | 3.325 | -2.299 | -1.281 | 0.143 |
| C12 | -1.809 | -0.915 | 2.021 | 0.006 | -0.041 | 0.014 | -0.916 | 4.093 | -0.261 | 0.088 |
| C13 | -1.161 | 0.274 | 1.467 | 0.034 | 0.029 | 0.005 | -1.916 | -2.118 | 1.191 | 0.060 |
| H14 | -0.774 | -1.649 | -3.565 | 0.007 | 0.009 | 0.007 | -0.196 | -0.201 | -0.023 | 0.002 |
| H15 | -2.054 | -0.615 | -4.182 | -0.002 | -0.022 | -0.012 | -1.020 | 0.099 | -0.226 | -0.001 |
| H16 | -0.401 | -0.467 | -4.778 | 0.009 | -0.023 | 0.018 | -0.156 | 0.116 | -0.068 | 0.003 |
| H17 | 0.489 | 2.808 | -1.197 | -0.030 | -0.045 | 0.045 | 2.530 | 3.233 | -1.421 | 0.143 |
| H18 | -0.993 | 2.423 | -0.497 | 0.016 | -0.011 | -0.031 | -0.766 | 0.436 | 0.321 | 0.014 |
| H19 | 3.441 | 0.700 | 1.214 | -0.017 | -0.011 | 0.026 | 0.882 | -0.499 | -0.607 | 0.013 |
| H20 | 2.022 | 0.507 | 2.225 | -0.017 | -0.010 | -0.010 | 0.004 | -0.051 | 0.034 | 0.000 |
| H21 | 2.958 | 2.065 | 2.229 | -0.014 | 0.035 | -0.007 | -0.433 | -1.371 | -0.765 | 0.018 |
| H22 | 1.538 | -1.205 | 0.179 | -0.038 | 0.023 | -0.016 | 0.634 | -0.317 | -0.280 | 0.013 |
| H23 | 0.465 | -3.192 | 1.170 | -0.002 | 0.032 | 0.026 | 0.639 | -1.937 | -0.071 | 0.033 |
| H24 | -1.715 | -2.997 | 2.335 | -0.010 | -0.001 | 0.026 | -0.708 | -0.566 | 0.420 | -0.009 |
| H25 | -2.765 | -0.802 | 2.506 | -0.001 | -0.033 | -0.007 | -0.123 | 0.224 | 0.108 | 0.004 |
| H26 | -1.660 | 1.219 | 1.545 | 0.006 | 0.004 | -0.002 | -0.127 | 0.326 | 0.098 | 0.000 |

Sum of the work: 0.963 eV. Energy above the relaxed shape: 0.938 eV